Acidities of CCc1c(NOC(N)=O)sc(C#N)c1OCO, calculated (isolated molecules, 298.15 K, machine-learned potential, ±0.6 kcal/mol)

{"ion_formed": "CCc1c([N-]OC(N)=O)sc(C#N)c1OCO", "atom": "N", "deprotonation_enthalpy_kcal_per_mol": 326.4}
{"ion_formed": "CCc1c(NOC([NH-])=O)sc(C#N)c1OCO", "atom": "N", "deprotonation_enthalpy_kcal_per_mol": 336.9}